Conformers (calculated, isolated molecules, atoms numbered as in the SMILES, hydrogens last, machine-learned potential, ±0.4 kJ/mol):

CC(=O)NCS(=O)(=O)NCC(=O)O

| conformer | shape | energy above the lowest (kJ/mol) |
| --- | --- | --- |
| 1 | C1-C2-N4-C5 -172°; C2-N4-C5-S6 98°; N4-C5-S6-O7 -169°; C5-S6-N9-C10 -64°; S6-N9-C10-C11 141° | 0.00 |
| 2 | C1-C2-N4-C5 -170°; C2-N4-C5-S6 91°; N4-C5-S6-O7 -175°; C5-S6-N9-C10 -87°; S6-N9-C10-C11 171°; hydrogen bond O13-H···O3 1.76 Å | 12.13 |
| 3 | C1-C2-N4-C5 -175°; C2-N4-C5-S6 94°; N4-C5-S6-O7 -179°; C5-S6-N9-C10 -67°; S6-N9-C10-C11 -171° | 15.00 |
| 4 | C1-C2-N4-C5 -177°; C2-N4-C5-S6 98°; N4-C5-S6-O7 173°; C5-S6-N9-C10 91°; S6-N9-C10-C11 142° | 16.28 |

Cc1cc(NS(=O)(=O)c2nnco2)cc2ccoc12

| conformer | shape | energy above the lowest (kJ/mol) |
| --- | --- | --- |
| 1 | C3-C4-N5-S6 111°; C4-N5-S6-O7 180°; N5-S6-C9-N10 -24° | 0.00 |
| 2 | C3-C4-N5-S6 -111°; C4-N5-S6-O7 178°; N5-S6-C9-N10 28° | 0.04 |
| 3 | C3-C4-N5-S6 -73°; C4-N5-S6-O7 -179°; N5-S6-C9-N10 -28° | 0.13 |
| 4 | C3-C4-N5-S6 111°; C4-N5-S6-O7 -168°; N5-S6-C9-N10 114° | 7.37 |

CO[C@@]1(S)CCC[C@@H](C#Cc2cnns2)[C@H]1C(N)=O

| conformer | shape | energy above the lowest (kJ/mol) |
| --- | --- | --- |
| 1 | C1-O2-C3-S4 -70°; O2-C3-S4-H23 -53°; C8-C16-C17-N18 -122°; C16-C17-N18-H33 -18°; O2 on C3 equatorial; S4 on C3 axial; C9 on C8 equatorial; C17 on C16 axial | 0.00 |
| 2 | C1-O2-C3-S4 -67°; O2-C3-S4-H23 104°; C8-C16-C17-N18 109°; C16-C17-N18-H33 -14°; O2 on C3 axial; S4 on C3 equatorial; C9 on C8 axial; C17 on C16 equatorial; hydrogen bond N18-H···O2 2.01 Å | 1.44 |
| 3 | C1-O2-C3-S4 -68°; O2-C3-S4-H23 105°; C8-C16-C17-N18 108°; C16-C17-N18-H33 -13°; O2 on C3 axial; S4 on C3 equatorial; C9 on C8 axial; C17 on C16 equatorial; hydrogen bond N18-H···O2 2.01 Å | 2.64 |
| 4 | C1-O2-C3-S4 -69°; O2-C3-S4-H23 101°; C8-C16-C17-N18 -122°; C16-C17-N18-H33 -172°; O2 on C3 equatorial; S4 on C3 axial; C9 on C8 equatorial; C17 on C16 axial | 2.72 |

CO[C@@]1(S)CCC[C@H](C#Cc2cnns2)[C@@H]1C(N)=O

| conformer | shape | energy above the lowest (kJ/mol) |
| --- | --- | --- |
| 1 | C1-O2-C3-S4 -72°; O2-C3-S4-H23 167°; C8-C16-C17-N18 107°; C16-C17-N18-H33 180°; O2 on C3 axial; S4 on C3 equatorial; C9 on C8 equatorial; C17 on C16 axial | 0.00 |
| 2 | C1-O2-C3-S4 -72°; O2-C3-S4-H23 165°; C8-C16-C17-N18 109°; C16-C17-N18-H33 176°; O2 on C3 axial; S4 on C3 equatorial; C9 on C8 equatorial; C17 on C16 axial | 0.38 |
| 3 | C1-O2-C3-S4 -63°; O2-C3-S4-H23 -72°; C8-C16-C17-N18 -160°; C16-C17-N18-H33 -12°; O2 on C3 equatorial; S4 on C3 axial; C9 on C8 axial; C17 on C16 equatorial; hydrogen bond N18-H···O2 1.96 Å | 3.21 |
| 4 | C1-O2-C3-S4 -64°; O2-C3-S4-H23 -71°; C8-C16-C17-N18 -162°; C16-C17-N18-H33 -11°; O2 on C3 equatorial; S4 on C3 axial; C9 on C8 axial; C17 on C16 equatorial; hydrogen bond N18-H···O2 1.96 Å | 3.72 |
| 5 | C1-O2-C3-S4 63°; O2-C3-S4-H23 63°; C8-C16-C17-N18 122°; C16-C17-N18-H33 175°; O2 on C3 axial; S4 on C3 equatorial; C9 on C8 equatorial; C17 on C16 axial | 5.53 |